Conformers (calculated, isolated molecules, atoms numbered as in the SMILES, hydrogens last, ±0.4 kJ/mol):

Clc1ccc(-c2cccc(C3CC3)c2)cc1

conformer: shape | ΔE (kJ/mol)
- 1: C4-C5-C6-C7 -141°; C9-C10-C11-C12 148° | 0.00
- 2: C4-C5-C6-C7 39°; C9-C10-C11-C12 -34° | 0.04
- 3: C4-C5-C6-C7 38°; C9-C10-C11-C12 -138° | 4.13

C=C[C@H](OC(=O)CS)c1ccc(C#N)cc1

- 1: C1-C2-C3-O4 1°; C2-C3-O4-C5 163°; C3-O4-C5-O6 -8°; O4-C5-C7-S8 -88°; C5-C7-S8-H23 -62° | 0.00
- 2: C1-C2-C3-O4 1°; C2-C3-O4-C5 160°; C3-O4-C5-O6 -7°; O4-C5-C7-S8 -90°; C5-C7-S8-H23 -62° | 0.06
- 3: C1-C2-C3-O4 -122°; C2-C3-O4-C5 159°; C3-O4-C5-O6 1°; O4-C5-C7-S8 95°; C5-C7-S8-H23 64° | 3.63
- 4: C1-C2-C3-O4 -120°; C2-C3-O4-C5 160°; C3-O4-C5-O6 1°; O4-C5-C7-S8 73°; C5-C7-S8-H23 -65° | 4.00
- 5: C1-C2-C3-O4 -123°; C2-C3-O4-C5 162°; C3-O4-C5-O6 -3°; O4-C5-C7-S8 149°; C5-C7-S8-H23 43° | 4.03